Deprotonation enthalpies, calculated (gas phase, 298.15 K, ±0.03 eV)

**CP(C)C(O)(C#N)Cc1ccc(Cl)cc1**

| ion formed | atom | deprotonation enthalpy (eV) |
| --- | --- | --- |
| CP(C)C([O-])(C#N)Cc1ccc(Cl)cc1 | O | 14.799 |

**CC(=O)c1cc2ccc(C(C)C)cc2o1**

| ion formed | atom | deprotonation enthalpy (eV) |
| --- | --- | --- |
| [CH2-]C(=O)c1cc2ccc(C(C)C)cc2o1 | C | 15.519 |